Conformers (computed, gas phase, atoms numbered as in the SMILES, hydrogens last, machine-learned potential, ±0.1 kcal/mol):

C#Cc1ccc2c(c1OC[C@]1(CN)CC[C@@H](O)C1)C[C@H](C(=O)O)C2

| conformer | shape | relative energy (kcal/mol) |
| --- | --- | --- |
| 1 | C7-C8-O9-C10 -97°; C8-O9-C10-C11 -180°; O9-C10-C11-C12 59°; C10-C11-C12-N13 179°; C11-C12-N13-H32 -144°; hydrogen bond O17-H···N13 1.95 Å | 0.00 |
| 2 | C7-C8-O9-C10 -94°; C8-O9-C10-C11 173°; O9-C10-C11-C12 -64°; C10-C11-C12-N13 -59°; C11-C12-N13-H32 173° | 0.85 |
| 3 | C7-C8-O9-C10 -99°; C8-O9-C10-C11 -177°; O9-C10-C11-C12 65°; C10-C11-C12-N13 -172°; C11-C12-N13-H32 73°; hydrogen bond O17-H···N13 1.90 Å | 2.03 |
| 4 | C7-C8-O9-C10 -98°; C8-O9-C10-C11 -177°; O9-C10-C11-C12 179°; C10-C11-C12-N13 -60°; C11-C12-N13-H32 176° | 2.10 |
| 5 | C7-C8-O9-C10 93°; C8-O9-C10-C11 -172°; O9-C10-C11-C12 62°; C10-C11-C12-N13 67°; C11-C12-N13-H32 83° | 2.72 |

CN[C@]1(C(=O)OC)CC[C@H](C[C@H]2CCCC[C@H]2S(C)(=O)=O)N1

| conformer | shape | relative energy (kcal/mol) |
| --- | --- | --- |
| 1 | C1-N2-C3-C4 -64°; N2-C3-C4-O5 -31°; C3-C4-O6-C7 177°; C9-C10-C11-C12 59°; C10-C11-C12-C13 64°; C11 on C12 equatorial; S18 on C17 axial | 0.00 |
| 2 | C1-N2-C3-C4 66°; N2-C3-C4-O5 21°; C3-C4-O6-C7 -170°; C9-C10-C11-C12 175°; C10-C11-C12-C13 136°; C11 on C12 axial; S18 on C17 equatorial | 0.59 |
| 3 | C1-N2-C3-C4 -62°; N2-C3-C4-O5 117°; C3-C4-O6-C7 180°; C9-C10-C11-C12 67°; C10-C11-C12-C13 64°; C11 on C12 axial; S18 on C17 equatorial | 1.15 |
| 4 | C1-N2-C3-C4 62°; N2-C3-C4-O5 105°; C3-C4-O6-C7 177°; C9-C10-C11-C12 57°; C10-C11-C12-C13 64°; C11 on C12 axial; S18 on C17 equatorial; hydrogen bond N22-H···O5 2.16 Å | 1.54 |
| 5 | C1-N2-C3-C4 -59°; N2-C3-C4-O5 -34°; C3-C4-O6-C7 175°; C9-C10-C11-C12 -171°; C10-C11-C12-C13 174°; C11 on C12 equatorial; S18 on C17 axial | 2.25 |

CN[C@]1(C(=O)OC)CC[C@H](C[C@H]2CCCC[C@@H]2S(C)(=O)=O)N1

| conformer | shape | relative energy (kcal/mol) |
| --- | --- | --- |
| 1 | C1-N2-C3-C4 68°; N2-C3-C4-O5 93°; C3-C4-O6-C7 178°; C9-C10-C11-C12 -62°; C10-C11-C12-C13 146°; C11 on C12 axial; S18 on C17 axial; hydrogen bond N2-H···O21 2.25 Å | 0.00 |
| 2 | C1-N2-C3-C4 -57°; N2-C3-C4-O5 136°; C3-C4-O6-C7 -179°; C9-C10-C11-C12 158°; C10-C11-C12-C13 56°; C11 on C12 equatorial; S18 on C17 equatorial; hydrogen bond N22-H···O5 2.15 Å | 1.12 |
| 3 | C1-N2-C3-C4 170°; N2-C3-C4-O5 -37°; C3-C4-O6-C7 -179°; C9-C10-C11-C12 -167°; C10-C11-C12-C13 175°; C11 on C12 axial; S18 on C17 axial | 1.25 |
| 4 | C1-N2-C3-C4 -62°; N2-C3-C4-O5 -64°; C3-C4-O6-C7 -176°; C9-C10-C11-C12 -167°; C10-C11-C12-C13 172°; C11 on C12 axial; S18 on C17 axial; hydrogen bond N22-H···O20 2.29 Å | 2.80 |
| 5 | C1-N2-C3-C4 82°; N2-C3-C4-O5 105°; C3-C4-O6-C7 177°; C9-C10-C11-C12 90°; C10-C11-C12-C13 -64°; C11 on C12 equatorial; S18 on C17 equatorial | 3.36 |

CN[C@]1(C(=O)OC)CC[C@H](C[C@@H]2CCCC[C@H]2S(C)(=O)=O)N1

| conformer | shape | relative energy (kcal/mol) |
| --- | --- | --- |
| 1 | C1-N2-C3-C4 66°; N2-C3-C4-O5 13°; C3-C4-O6-C7 -173°; C9-C10-C11-C12 -173°; C10-C11-C12-C13 -52°; C11 on C12 equatorial; S18 on C17 equatorial | 0.00 |
| 2 | C1-N2-C3-C4 175°; N2-C3-C4-O5 -59°; C3-C4-O6-C7 -176°; C9-C10-C11-C12 146°; C10-C11-C12-C13 177°; C11 on C12 axial; S18 on C17 axial | 0.08 |
| 3 | C1-N2-C3-C4 -178°; N2-C3-C4-O5 122°; C3-C4-O6-C7 178°; C9-C10-C11-C12 -81°; C10-C11-C12-C13 57°; C11 on C12 equatorial; S18 on C17 equatorial | 0.90 |
| 4 | C1-N2-C3-C4 -61°; N2-C3-C4-O5 129°; C3-C4-O6-C7 -179°; C9-C10-C11-C12 75°; C10-C11-C12-C13 -71°; hydrogen bond N22-H···O5 2.20 Å | 3.08 |
| 5 | C1-N2-C3-C4 -171°; N2-C3-C4-O5 -147°; C3-C4-O6-C7 176°; C9-C10-C11-C12 89°; C10-C11-C12-C13 -55°; C11 on C12 equatorial; S18 on C17 equatorial | 3.43 |